Electron affinities of radicals (calculated, isolated molecules, 298.15 K, machine-learned potential, ±1.8 kJ/mol)

{"radical": "[NH]C1CC=CCC1", "anion": "[NH-]C1CC=CCC1", "electron_affinity_kj_per_mol": 86.8}
{"radical": "COC(=O)[C]1COOC1", "anion": "COC(=O)[C-]1COOC1", "electron_affinity_kj_per_mol": 187.8}
{"radical": "CON1C[C]1C#N", "anion": "CON1C[C-]1C#N", "electron_affinity_kj_per_mol": 210.8}
{"radical": "[CH2]C(=O)OC(F)CCO", "anion": "[CH2-]C(=O)OC(F)CCO", "electron_affinity_kj_per_mol": 224.5}
{"radical": "CC(=O)OC(F)CC[O]", "anion": "CC(=O)OC(F)CC[O-]", "electron_affinity_kj_per_mol": 225.1}
{"radical": "[O]Cc1cnc(F)nc1", "anion": "[O-]Cc1cnc(F)nc1", "electron_affinity_kj_per_mol": 262.2}
{"radical": "CCC(C)B([O])O", "anion": "CCC(C)B([O-])O", "electron_affinity_kj_per_mol": 272.1}
{"radical": "[C]#CCOC(C)=S", "anion": "[C-]#CCOC(C)=S", "electron_affinity_kj_per_mol": 331.1}
{"radical": "FCC1=CN=N[N]1", "anion": "FCc1cnn[n-]1", "electron_affinity_kj_per_mol": 355.5}